# Electron affinities of radicals, calculated (isolated molecules, 298.15 K, ±0.6 kcal/mol)

| radical | anion | electron affinity (kcal/mol) |
| --- | --- | --- |
| C=Cc1cccc(C(=O)[CH]Cc2ccccc2)c1 | C=Cc1cccc(C(=O)[CH-]Cc2ccccc2)c1 | 51.8 |
| C=Cc1cccc(C(=O)[CH]Cl)c1 | C=Cc1cccc(C(=O)[CH-]Cl)c1 | 54.0 |
| C=Cc1cccc(C(=O)[CH]CO)c1 | C=Cc1cccc(C(=O)[CH-]CO)c1 | 56.4 |
| C=Cc1cccc(C(=O)CC[O])c1 | C=Cc1cccc(C(=O)CC[O-])c1 | 58.3 |
| C=Cc1cccc(C(=O)[CH]C=O)c1 | C=Cc1cccc(C(=O)[CH-]C=O)c1 | 70.8 |